Acidities (computed, isolated molecules, 298.15 K, machine-learned potential, ±2 kJ/mol)

CS(=O)C[N+](=O)[O-]

ion formed,atom,deprotonation enthalpy (kJ/mol)
CS(=O)[CH-][N+](=O)[O-],C,1403

C#CC1(C)CCCCC1

ion formed,atom,deprotonation enthalpy (kJ/mol)
[C-]#CC1(C)CCCCC1,C,1581

OC1CCN(F)C1

ion formed,atom,deprotonation enthalpy (kJ/mol)
[O-]C1CCN(F)C1,O,1533

C=C(C)CC(C)CC=O

ion formed,atom,deprotonation enthalpy (kJ/mol)
C=C(C)CC(C)[CH-]C=O,C,1510

CC(=O)C1CC1N(C)C

ion formed,atom,deprotonation enthalpy (kJ/mol)
[CH2-]C(=O)C1CC1N(C)C,C,1533
CC(=O)[C-]1CC1N(C)C,C,1581